Conformers (computed, isolated molecules, atoms numbered as in the SMILES, hydrogens last, ±0.4 kJ/mol)

**C/C=C(/c1ccco1)C1CC1**

conformer: shape | ΔE (kJ/mol)
- 1: C2-C3-C4-C5 -177°; C2-C3-C9-C10 -50° | 0.00
- 2: C2-C3-C4-C5 -31°; C2-C3-C9-C10 130° | 8.59
- 3: C2-C3-C4-C5 -23°; C2-C3-C9-C10 -115° | 10.42
- 4: C2-C3-C4-C5 -179°; C2-C3-C9-C10 -34° | 15.42

**CC/C(=C/C1CCC1)C1CC1**

- 1: C1-C2-C3-C4 120°; C3-C4-C5-C6 138°; C2-C3-C9-C10 -60° | 0.00
- 2: C1-C2-C3-C4 119°; C3-C4-C5-C6 167°; C2-C3-C9-C10 -51° | 5.28
- 3: C1-C2-C3-C4 109°; C3-C4-C5-C6 144°; C2-C3-C9-C10 -4° | 5.61
- 4: C1-C2-C3-C4 0°; C3-C4-C5-C6 -71°; C2-C3-C9-C10 120° | 7.71
- 5: C1-C2-C3-C4 110°; C3-C4-C5-C6 142°; C2-C3-C9-C10 137° | 9.66

**CC/C(=C/CN)C1CC1**

- 1: C1-C2-C3-C4 -118°; C3-C4-C5-N6 118°; C4-C5-N6-H18 -54°; C2-C3-C7-C8 54° | 0.00
- 2: C1-C2-C3-C4 118°; C3-C4-C5-N6 119°; C4-C5-N6-H18 59°; C2-C3-C7-C8 -129° | 0.61
- 3: C1-C2-C3-C4 -119°; C3-C4-C5-N6 -134°; C4-C5-N6-H18 65°; C2-C3-C7-C8 59° | 1.04
- 4: C1-C2-C3-C4 0°; C3-C4-C5-N6 117°; C4-C5-N6-H18 -54°; C2-C3-C7-C8 59° | 1.72
- 5: C1-C2-C3-C4 119°; C3-C4-C5-N6 134°; C4-C5-N6-H18 60°; C2-C3-C7-C8 -130° | 5.05

**CC/C(=C/F)C1CC1**

- 1: C1-C2-C3-C4 -120°; C2-C3-C6-C7 64° | 0.00
- 2: C1-C2-C3-C4 118°; C2-C3-C6-C7 86° | 2.22
- 3: C1-C2-C3-C4 0°; C2-C3-C6-C7 141° | 2.51

**CC/C(=C/[SiH3])C1CC1**

- 1: C1-C2-C3-C4 121°; C2-C3-C6-C7 -132° | 0.00
- 2: C1-C2-C3-C4 113°; C2-C3-C6-C7 151° | 3.87

**CC/C(=C/c1ccc(Cl)cc1)C1CC1**

- 1: C1-C2-C3-C4 118°; C3-C4-C5-C6 36°; C2-C3-C12-C13 -63° | 0.00
- 2: C1-C2-C3-C4 -1°; C3-C4-C5-C6 -39°; C2-C3-C12-C13 136° | 1.60
- 3: C1-C2-C3-C4 109°; C3-C4-C5-C6 36°; C2-C3-C12-C13 69° | 2.72
- 4: C1-C2-C3-C4 112°; C3-C4-C5-C6 -43°; C2-C3-C12-C13 147° | 5.68